## Geometry, computed (isolated molecules, Å, at the energy minimum)

### CCSSCCCO, C5H12OS2

20
C5H12OS2
C -1.447 1.189 0.303
H -1.308 2.574 -1.340
H -0.501 1.714 2.178
C 1.325 -3.003 0.252
H 0.205 -1.317 -0.537
C -0.353 1.869 1.111
H 0.428 0.996 -1.488
H 1.192 -3.625 -0.631
H -2.363 1.196 -1.640
H 0.575 -3.291 0.987
H 2.310 -3.209 0.670
O -0.418 0.784 -1.897
H -0.354 2.946 0.925
S 1.362 1.380 0.738
H -1.408 0.109 0.458
H 1.939 -1.248 -0.857
H -2.406 1.531 0.702
S 1.455 -0.550 1.379
C -1.419 1.494 -1.187
C 1.186 -1.538 -0.127

Rotational constants (GHz): 1.818, 0.960, 0.750

### Cc1ccc(C[C@@](N)(O)S(C)(=O)=O)cc1, C10H15NO3S

30
C10H15NO3S
H -2.018 -0.796 0.931
N 1.443 -3.325 -0.881
C -0.297 -1.634 -0.984
O 2.572 -2.499 1.584
H 0.773 0.502 1.348
C -1.937 3.819 0.259
H 0.458 0.678 -2.224
H -1.226 4.544 -0.130
H 2.518 0.234 1.012
H -2.709 1.506 1.466
C -2.016 1.330 0.652
S 1.358 -1.787 1.280
C -1.638 0.029 0.344
C -0.739 -0.226 -0.691
H -0.217 2.980 -1.678
H -0.321 -1.825 -2.059
C 1.658 -0.077 1.595
O 0.131 -2.186 1.914
C -0.621 2.155 -1.106
C 1.128 -1.970 -0.548
C -0.243 0.854 -1.420
H -0.974 -2.335 -0.496
H 1.871 -0.028 2.661
C -1.511 2.415 -0.064
H 0.645 -3.932 -0.758
H -2.021 3.964 1.335
H -2.912 4.038 -0.179
O 2.079 -1.110 -1.124
H 2.568 -1.655 -1.749
H 2.198 -3.663 -0.291

Rotational constants (GHz): 1.102, 0.351, 0.325

### C/C(=C\OC(F)(F)F)CCl, C5H6ClF3O

16
C5H6ClF3O
F -1.559 3.107 -1.301
C 1.312 -1.508 0.792
Cl 0.935 -2.182 2.416
H -1.834 -0.893 -0.569
C -0.460 2.539 -0.851
F 0.038 3.291 0.132
C -1.091 -1.527 -0.098
F 0.449 2.528 -1.828
H -1.518 -1.957 0.808
C 0.150 -0.763 0.233
H -0.855 -2.353 -0.770
H 2.184 -0.873 0.914
C 0.282 0.549 0.064
O -0.774 1.298 -0.435
H 1.171 1.106 0.319
H 1.570 -2.363 0.173

Rotational constants (GHz): 2.681, 0.439, 0.419